Calculated forces (±0.009 eV/Å), one bond to hydrogen stretched or pressed. Atoms in the order of the SMILES, hydrogens last

| molecule | bond | relaxed length (Å) | length (Å) | force on H, away from its neighbour (eV/Å) | energy above the relaxed shape (eV) |
| --- | --- | --- | --- | --- | --- |
| C/C(Cl)=C/C#N | C1–H8 | 1.089 | 0.958 | 6.432 | 0.370 |
| N#CC/C=C\C=N | C5–H11 | 1.082 | 1.298 | -4.160 | 0.550 |
| CO[C@@H](O)CC(C)C | O4–H13 | 0.962 | 1.154 | -5.132 | 0.615 |
| C=C[C@@H](Cl)S/C=C/CCl | C1–H10 | 1.082 | 1.406 | -4.765 | 1.041 |